## Calculated conformers (gas phase, atoms numbered as in the SMILES, hydrogens last, ±0.004 eV)

### C=C(C)/C(O)=C\C(=O)C[N+](=O)[O-]

{"conformer": "1", "shape": "C1-C2-C4-O5 -58°; C2-C4-O5-H18 -1°; C4-C6-C7-O8 -8°; C6-C7-C9-N10 -32°; C7-C9-N10-O11 99°", "relative_energy_ev": 0.000}
{"conformer": "2", "shape": "C1-C2-C4-O5 -64°; C2-C4-O5-H18 1°; C4-C6-C7-O8 -2°; C6-C7-C9-N10 -2°; C7-C9-N10-O11 87°", "relative_energy_ev": 0.005}
{"conformer": "3", "shape": "C1-C2-C4-O5 70°; C2-C4-O5-H18 -3°; C4-C6-C7-O8 -6°; C6-C7-C9-N10 -17°; C7-C9-N10-O11 -82°", "relative_energy_ev": 0.008}
{"conformer": "4", "shape": "C1-C2-C4-O5 124°; C2-C4-O5-H18 176°; C4-C6-C7-O8 163°; C6-C7-C9-N10 -39°; C7-C9-N10-O11 149°", "relative_energy_ev": 0.031}
{"conformer": "5", "shape": "C1-C2-C4-O5 -134°; C2-C4-O5-H18 -178°; C4-C6-C7-O8 -143°; C6-C7-C9-N10 -156°; C7-C9-N10-O11 -109°", "relative_energy_ev": 0.079}

### C=C(C)/C(O)=C\C(C)=O

{"conformer": "1", "shape": "C1-C2-C4-O5 -63°; C2-C4-O5-H15 1°; C4-C6-C7-C8 180°", "relative_energy_ev": 0.000}
{"conformer": "2", "shape": "C1-C2-C4-O5 117°; C2-C4-O5-H15 177°; C4-C6-C7-C8 -12°", "relative_energy_ev": 0.064}
{"conformer": "3", "shape": "C1-C2-C4-O5 63°; C2-C4-O5-H15 -178°; C4-C6-C7-C8 -180°", "relative_energy_ev": 0.066}
{"conformer": "4", "shape": "C1-C2-C4-O5 -101°; C2-C4-O5-H15 14°; C4-C6-C7-C8 4°", "relative_energy_ev": 0.115}